## Computed bond dissociation enthalpies (gas phase, 298.15 K, some bonds left out, ±0.02 eV)

### C#CCOC(=O)C(N)S

| bond | radicals formed | bond dissociation enthalpy (eV) |
| --- | --- | --- |
| C-S | C#CCOC(=O)[CH]N + [SH] (sulfanyl radical) | 2.412 |
| C-N | C#CCOC(=O)[CH]S + [NH2] (amino radical) | 3.131 |
| C-H | C#CCOC(=O)[C](N)S + [H] (hydrogen atom) | 3.416 |
| C-C | C#CCO[C]=O + N[CH]S | 3.609 |
| S-H | C#CCOC(=O)C(N)[S] + [H] (hydrogen atom) | 3.830 |
| C-H | C#C[CH]OC(=O)C(N)S + [H] (hydrogen atom) | 3.840 |
| C-O | C#CC[O] + NC(S)[C]=O | 4.369 |
| N-H | C#CCOC(=O)C([NH])S + [H] (hydrogen atom) | 4.402 |
| C-C | [C]#C + [CH2]OC(=O)C(N)S | 5.294 |
| C-H | [C]#CCOC(=O)C(N)S + [H] (hydrogen atom) | 5.799 |

### C=CC(N)C(=O)OC

| bond | radicals formed | bond dissociation enthalpy (eV) |
| --- | --- | --- |
| C-N | C=C[CH]C(=O)OC + [NH2] (amino radical) | 2.930 |
| C-H | C=C[C](N)C(=O)OC + [H] (hydrogen atom) | 3.029 |
| C-C | C=C[CH]N + CO[C]=O | 3.077 |
| C-C | [CH]=C (vinyl radical) + COC(=O)[CH]N | 3.504 |
| C-O | C=CC(N)[C]=O + C[O] (methoxy radical) | 4.316 |
| C-H | [CH2]OC(=O)C(N)C=C + [H] (hydrogen atom) | 4.344 |
| N-H | C=CC([NH])C(=O)OC + [H] (hydrogen atom) | 4.414 |
| C-H | C=[C]C(N)C(=O)OC + [H] (hydrogen atom) | 4.759 |
| C-H | [CH]=CC(N)C(=O)OC + [H] (hydrogen atom) | 4.847 |

### C=CC(N)C(=O)OCC

| bond | radicals formed | bond dissociation enthalpy (eV) |
| --- | --- | --- |
| C-N | C=C[CH]C(=O)OCC + [NH2] (amino radical) | 3.001 |
| C-C | C=C[CH]N + CCO[C]=O | 3.062 |
| C-H | C=C[C](N)C(=O)OCC + [H] (hydrogen atom) | 3.079 |
| C-C | [CH]=C (vinyl radical) + CCOC(=O)[CH]N | 3.511 |
| C-C | [CH2]OC(=O)C(N)C=C + [CH3] (methyl radical) | 3.952 |
| C-H | C=CC(N)C(=O)O[CH]C + [H] (hydrogen atom) | 4.250 |
| C-O | C=CC(N)[C]=O + CC[O] | 4.319 |
| N-H | C=CC([NH])C(=O)OCC + [H] (hydrogen atom) | 4.424 |
| C-H | [CH2]COC(=O)C(N)C=C + [H] (hydrogen atom) | 4.458 |
| C-H | C=[C]C(N)C(=O)OCC + [H] (hydrogen atom) | 4.760 |
| C-H | [CH]=CC(N)C(=O)OCC + [H] (hydrogen atom) | 4.847 |

### C=CCOC(=O)C(C)N

| bond | radicals formed | bond dissociation enthalpy (eV) |
| --- | --- | --- |
| C-C | C=CCOC(=O)[CH]N + [CH3] (methyl radical) | 3.095 |
| C-H | C=CCOC(=O)[C](C)N + [H] (hydrogen atom) | 3.432 |
| C-N | C=CCOC(=O)[CH]C + [NH2] (amino radical) | 3.469 |
| C-H | C=C[CH]OC(=O)C(C)N + [H] (hydrogen atom) | 3.613 |
| C-C | C=CCO[C]=O + C[CH]N | 3.745 |
| C-O | C=CC[O] + CC(N)[C]=O | 4.312 |
| C-C | [CH]=C (vinyl radical) + [CH2]OC(=O)C(C)N | 4.318 |
| N-H | C=CCOC(=O)C(C)[NH] + [H] (hydrogen atom) | 4.394 |
| C-H | [CH2]C(N)C(=O)OCC=C + [H] (hydrogen atom) | 4.445 |
| C-H | C=[C]COC(=O)C(C)N + [H] (hydrogen atom) | 4.757 |
| C-H | [CH]=CCOC(=O)C(C)N + [H] (hydrogen atom) | 4.832 |